Calculated conformers (isolated molecules, atoms numbered as in the SMILES, hydrogens last, ±0.004 eV):

**CC(=O)C[C@@H]1O[C@H]1[N+](=O)[O-]**

conformer: shape, ΔE (eV)
1: C1-C2-C4-C5 173°; C2-C4-C5-O6 159°; O6-C7-N8-O9 31°, 0.000
2: C1-C2-C4-C5 -105°; C2-C4-C5-O6 34°; O6-C7-N8-O9 27°, 0.000
3: C1-C2-C4-C5 163°; C2-C4-C5-O6 -88°; O6-C7-N8-O9 29°, 0.014

**C=C[C@@H](CC)OC(=O)CCOC**

1: C1-C2-C3-C4 118°; C2-C3-C4-C5 179°; C2-C3-O6-C7 132°; C3-O6-C7-O8 -1°; O6-C7-C9-C10 -132°, 0.000
2: C1-C2-C3-C4 115°; C2-C3-C4-C5 -180°; C2-C3-O6-C7 133°; C3-O6-C7-O8 -2°; O6-C7-C9-C10 -128°, 0.001
3: C1-C2-C3-C4 116°; C2-C3-C4-C5 -69°; C2-C3-O6-C7 154°; C3-O6-C7-O8 -1°; O6-C7-C9-C10 -146°, 0.009
4: C1-C2-C3-C4 116°; C2-C3-C4-C5 -68°; C2-C3-O6-C7 154°; C3-O6-C7-O8 2°; O6-C7-C9-C10 52°, 0.039
5: C1-C2-C3-C4 109°; C2-C3-C4-C5 58°; C2-C3-O6-C7 154°; C3-O6-C7-O8 -1°; O6-C7-C9-C10 147°, 0.051

**CC(C)(C)N1CCC(C=O)CC1**

1: C1-C2-N5-C6 60°; C7-C8-C9-O10 132°; C2 on N5 equatorial; C9 on C8 axial, 0.000
2: C1-C2-N5-C6 59°; C7-C8-C9-O10 -118°; C2 on N5 equatorial; C9 on C8 axial, 0.105
3: C1-C2-N5-C6 -68°; C7-C8-C9-O10 155°, 0.112
4: C1-C2-N5-C6 -165°; C7-C8-C9-O10 -116°, 0.187

**CN(/C=C/F)CC#N**

1: C1-N2-C3-C4 5°; C1-N2-C6-C7 62°, 0.000
2: C1-N2-C3-C4 -138°; C1-N2-C6-C7 66°, 0.015

**CC[P@@](C/C=C/C1(C)CCCC1)/C(=C/c1nnns1)NO**

1: C1-C2-P3-C4 77°; C2-P3-C4-C5 166°; P3-C4-C5-C6 -101°; C5-C6-C7-C8 121°; C2-P3-C13-C14 130°; hydrogen bond O21-H···N16 1.77 Å, 0.000
2: C1-C2-P3-C4 -166°; C2-P3-C4-C5 -75°; P3-C4-C5-C6 111°; C5-C6-C7-C8 0°; C2-P3-C13-C14 141°; hydrogen bond N20-H···N16 1.96 Å, 0.003
3: C1-C2-P3-C4 -176°; C2-P3-C4-C5 -82°; P3-C4-C5-C6 111°; C5-C6-C7-C8 1°; C2-P3-C13-C14 104°; hydrogen bond O21-H···N16 1.74 Å, 0.023
4: C1-C2-P3-C4 -164°; C2-P3-C4-C5 -72°; P3-C4-C5-C6 111°; C5-C6-C7-C8 115°; C2-P3-C13-C14 144°; hydrogen bond N20-H···N16 1.96 Å, 0.032
5: C1-C2-P3-C4 91°; C2-P3-C4-C5 -83°; P3-C4-C5-C6 119°; C5-C6-C7-C8 -113°; C2-P3-C13-C14 116°; hydrogen bond N20-H···N16 1.96 Å, 0.075

**CC[P@@](C/C=C\C1(C)CCCC1)/C(=C\c1nnns1)NO**

1: C1-C2-P3-C4 71°; C2-P3-C4-C5 45°; P3-C4-C5-C6 112°; C5-C6-C7-C8 110°; C2-P3-C13-C14 145°, 0.000
2: C1-C2-P3-C4 -171°; C2-P3-C4-C5 159°; P3-C4-C5-C6 94°; C5-C6-C7-C8 107°; C2-P3-C13-C14 139°, 0.055
3: C1-C2-P3-C4 -58°; C2-P3-C4-C5 173°; P3-C4-C5-C6 -144°; C5-C6-C7-C8 96°; C2-P3-C13-C14 83°, 0.108
4: C1-C2-P3-C4 -173°; C2-P3-C4-C5 165°; P3-C4-C5-C6 98°; C5-C6-C7-C8 76°; C2-P3-C13-C14 115°, 0.221
5: C1-C2-P3-C4 -176°; C2-P3-C4-C5 -80°; P3-C4-C5-C6 129°; C5-C6-C7-C8 66°; C2-P3-C13-C14 109°, 0.237